Geometry (computed, gas phase, Å, at the energy minimum)

C/C=C/CCC, C6H12

18
C6H12
H 3.3692 -1.3643 -1.1206
H -3.3629 1.5135 1.5756
C -0.9437 -0.0436 0.1291
H 0.5479 1.1103 -0.8523
H 1.0320 -1.8673 -0.3857
C -2.5543 0.8305 1.8384
H -2.2435 1.0795 2.8538
H -1.4099 -1.0225 0.2116
C 2.5405 -0.7189 -1.4078
H 2.9123 0.3054 -1.4475
H -0.1140 -0.1899 -1.8282
C -1.4125 0.9530 0.8802
C 0.2100 0.0719 -0.8161
H -2.9522 -0.1830 1.8421
C 1.3793 -0.8324 -0.4316
H 2.2316 -0.9977 -2.4157
H 1.7114 -0.5727 0.5755
H -0.9413 1.9283 0.7992

Rotational constants (GHz): 14.798, 1.222, 1.208

C/C=C\CCC, C6H12

18
C6H12
H 0.1051 2.2751 0.3530
C -0.3088 1.1223 -1.4136
H -0.0541 -1.3242 2.9929
H -1.0372 -0.9000 1.5921
H 2.0670 0.7659 0.1846
H -0.1277 -2.4073 1.6174
H -0.9797 0.9270 0.6219
C -0.1009 -1.3553 1.9033
C 1.0941 -0.6814 1.3049
H -1.0748 1.8439 -1.7034
C -0.7336 -0.2749 -1.8411
H -1.6647 -0.5602 -1.3494
H -0.8928 -0.3300 -2.9170
H 0.6050 1.4092 -1.9393
C 1.1038 0.4178 0.5452
H 2.0500 -1.1447 1.5235
H 0.0223 -1.0116 -1.5711
C -0.0731 1.2283 0.0961

Rotational constants (GHz): 5.559, 2.092, 1.803

O=C(Nc1cnsn1)c1nc(Cl)no1, C5H2ClN5O2S

16
C5H2ClN5O2S
N 0.4379 1.0798 2.0381
N 0.1841 -2.3469 -3.3539
N 0.4217 -0.4334 -0.2905
N -1.1504 2.5248 2.7484
C -0.6604 0.3632 -0.0888
H -1.2192 -0.9643 -2.6409
C -0.2792 -1.4646 -2.4877
O -1.6208 0.4709 -0.8153
Cl 0.8908 2.3215 4.3789
H 1.1523 -0.4271 0.4064
O -1.5215 1.9586 1.5268
C -0.5416 1.1315 1.1890
C 0.5982 -1.2804 -1.3792
C 0.0055 1.9649 2.9866
S 1.6098 -2.8852 -2.7941
N 1.6928 -2.0133 -1.4238

Rotational constants (GHz): 1.678, 0.214, 0.190